Calculated enthalpies of homolysis (gas phase, 298.15 K, from a machine-learned potential, ±0.5 kcal/mol)

**C=CCC#CC[N+](=O)[O-]**

| bond | radicals formed | enthalpy of homolysis (kcal/mol) |
| --- | --- | --- |
| C-C | [CH]=C + [CH2]C#CC[N+](=O)[O-] | 90.7 |
| C-C | [CH2]C=C + [C]#CC[N+](=O)[O-] | 113.0 |
| C-C | [C]#CCC=C + [CH2][N+](=O)[O-] | 121.7 |
| C-H | [CH]=CCC#CC[N+](=O)[O-] + [H] | 111.9 |
| C-H | C=[C]CC#CC[N+](=O)[O-] + [H] | 109.4 |
| C-H | C=C[CH]C#CC[N+](=O)[O-] + [H] | 79.2 |
| C-H | C=CCC#C[CH][N+](=O)[O-] + [H] | 86.5 |
| C-N | [CH2]C#CCC=C + O=[N+][O-] | 46.6 |

**CSCC(=O)OCCN**

| bond | radicals formed | enthalpy of homolysis (kcal/mol) |
| --- | --- | --- |
| C-S | [CH3] + NCCOC(=O)C[S] | 75.4 |
| C-S | C[S] + [CH2]C(=O)OCCN | 69.0 |
| C-C | [CH2]SC + NCCO[C]=O | 85.1 |
| C-O | CSC[C]=O + NCC[O] | 100.0 |
| C-O | CSCC([O])=O + [CH2]CN | 88.3 |
| C-C | [CH2]OC(=O)CSC + [CH2]N | 83.6 |
| C-N | [CH2]COC(=O)CSC + [NH2] | 87.6 |
| C-H | [CH2]SCC(=O)OCCN + [H] | 95.1 |
| C-H | CS[CH]C(=O)OCCN + [H] | 86.6 |
| C-H | CSCC(=O)O[CH]CN + [H] | 100.0 |
| C-H | CSCC(=O)OC[CH]N + [H] | 89.8 |
| N-H | CSCC(=O)OCC[NH] + [H] | 101.5 |